# Computed vibrations (isolated molecules, harmonic)

## C=Cc1ccc(C(=O)OC)s1, C8H8O2S

Frequencies (harmonic, cm-1): 56, 71, 98, 102, 149, 174, 200, 283, 316, 334, 438, 460, 485, 564, 597, 689, 693, 762, 766, 803, 837, 922, 923, 995, 1004, 1011, 1063, 1131, 1186, 1225, 1226, 1254, 1298, 1324, 1362, 1449, 1476, 1496, 1506, 1509, 1575, 1673, 1774, 3067, 3150, 3151, 3166, 3182, 3213, 3235, 3249
Zero-point energy: 375 kJ/mol
Entropy at 298.15 K (vibrations below 60 cm^-1 counted as 60): 436.9 J/(mol K)
Rotational constants (GHz): 2.472, 0.555, 0.454

## C=Cc1ccc(C2CC2)s1, C9H10S

Frequencies (harmonic, cm-1): 35, 73, 114, 137, 215, 225, 339, 398, 430, 504, 543, 591, 643, 689, 699, 752, 795, 816, 837, 888, 901, 910, 935, 1004, 1004, 1054, 1061, 1076, 1084, 1131, 1158, 1205, 1222, 1240, 1256, 1319, 1353, 1401, 1449, 1472, 1511, 1530, 1589, 1673, 3148, 3150, 3154, 3159, 3162, 3204, 3220, 3237, 3247, 3250
Zero-point energy: 426 kJ/mol
Entropy at 298.15 K (vibrations below 60 cm^-1 counted as 60): 407.0 J/(mol K)
Rotational constants (GHz): 3.324, 0.665, 0.577

## C=Cc1ccc(NC(C)=O)s1, C8H9NOS

Frequencies (harmonic, cm-1): 35, 58, 78, 94, 113, 195, 198, 322, 324, 339, 456, 468, 496, 541, 569, 615, 626, 686, 688, 718, 773, 787, 871, 906, 979, 1003, 1004, 1017, 1058, 1072, 1222, 1247, 1256, 1309, 1320, 1349, 1409, 1453, 1479, 1493, 1510, 1545, 1604, 1672, 1750, 3059, 3142, 3149, 3153, 3158, 3203, 3218, 3246, 3645
Zero-point energy: 405 kJ/mol
Entropy at 298.15 K (vibrations below 60 cm^-1 counted as 60): 444.4 J/(mol K)
Rotational constants (GHz): 2.444, 0.566, 0.461

## CC(=O)Nc1ccc(C(N)=O)s1, C7H8N2O2S

Frequencies (harmonic, cm-1): 39, 46, 65, 76, 105, 147, 193, 286, 300, 310, 341, 413, 451, 465, 489, 546, 558, 575, 622, 646, 714, 725, 751, 776, 804, 914, 979, 1013, 1042, 1058, 1098, 1122, 1232, 1248, 1304, 1334, 1392, 1410, 1476, 1494, 1504, 1542, 1606, 1634, 1746, 1752, 3058, 3136, 3161, 3209, 3237, 3594, 3643, 3727
Zero-point energy: 389 kJ/mol
Entropy at 298.15 K (vibrations below 60 cm^-1 counted as 60): 465.4 J/(mol K)
Rotational constants (GHz): 2.349, 0.438, 0.370